# Conformers, computed (isolated molecules, atoms numbered as in the SMILES, hydrogens last, ±0.4 kJ/mol)

## CN/C(O)=C(\Br)c1ccc(OCOC)c(NC)n1

conformer  shape                                                                                                                                                             relative energy (kJ/mol)
1          C1-N2-C3-O4 15°; N2-C3-O4-H23 177°; C3-C5-C7-C8 180°; C9-C10-O11-C12 -12°; C10-O11-C12-O13 72°; hydrogen bond O4-H···N18 1.62 Å                                   0.00
2          C1-N2-C3-O4 -17°; N2-C3-O4-H23 -177°; C3-C5-C7-C8 -179°; C9-C10-O11-C12 -6°; C10-O11-C12-O13 -175°; hydrogen bond O4-H···N18 1.62 Å                               9.18
3          C1-N2-C3-O4 13°; N2-C3-O4-H23 178°; C3-C5-C7-C8 179°; C9-C10-O11-C12 87°; C10-O11-C12-O13 77°; hydrogen bond O4-H···N18 1.60 Å; hydrogen bond N16-H···O13 2.22 Å  10.96
4          C1-N2-C3-O4 14°; N2-C3-O4-H23 178°; C3-C5-C7-C8 -179°; C9-C10-O11-C12 -95°; C10-O11-C12-O13 66°; hydrogen bond O4-H···N18 1.61 Å                                  12.84
5          C1-N2-C3-O4 15°; N2-C3-O4-H23 178°; C3-C5-C7-C8 -180°; C9-C10-O11-C12 -47°; C10-O11-C12-O13 127°; hydrogen bond O4-H···N18 1.62 Å                                 13.84

## CN[C@@H](O)[C@@H](C#N)c1cnns1

conformer  shape                                                                     relative energy (kJ/mol)
1          C1-N2-C3-O4 64°; N2-C3-O4-H18 -163°; N2-C3-C5-C6 178°; C3-C5-C8-C9 118°   0.00
2          C1-N2-C3-O4 68°; N2-C3-O4-H18 -166°; N2-C3-C5-C6 -180°; C3-C5-C8-C9 -88°  2.47
3          C1-N2-C3-O4 69°; N2-C3-O4-H18 -161°; N2-C3-C5-C6 -57°; C3-C5-C8-C9 135°   3.04
4          C1-N2-C3-O4 -70°; N2-C3-O4-H18 -49°; N2-C3-C5-C6 50°; C3-C5-C8-C9 73°     5.73
5          C1-N2-C3-O4 71°; N2-C3-O4-H18 -59°; N2-C3-C5-C6 -51°; C3-C5-C8-C9 -70°    6.92

## CN[C@@H](O)[C@H](C#N)c1cnns1

conformer  shape                                                                     relative energy (kJ/mol)
1          C1-N2-C3-O4 73°; N2-C3-O4-H18 -173°; N2-C3-C5-C6 -171°; C3-C5-C8-C9 134°  0.00
2          C1-N2-C3-O4 69°; N2-C3-O4-H18 -57°; N2-C3-C5-C6 67°; C3-C5-C8-C9 119°     6.09
3          C1-N2-C3-O4 66°; N2-C3-O4-H18 -70°; N2-C3-C5-C6 -60°; C3-C5-C8-C9 113°    10.13
4          C1-N2-C3-O4 172°; N2-C3-O4-H18 49°; N2-C3-C5-C6 -62°; C3-C5-C8-C9 -130°   12.77
5          C1-N2-C3-O4 168°; N2-C3-O4-H18 48°; N2-C3-C5-C6 75°; C3-C5-C8-C9 -91°     16.32

## CN[C@@H](O)[C@@H]([C@@H](C)c1scnc1C(F)(F)F)S(=O)(=O)CC#N

conformer  shape                                                                                                                      relative energy (kJ/mol)
1          C1-N2-C3-O4 64°; N2-C3-O4-H28 -98°; N2-C3-C5-C6 49°; C3-C5-C6-C7 68°; C5-C6-C8-S9 -121°                                    0.00
2          C1-N2-C3-O4 66°; N2-C3-O4-H28 -85°; N2-C3-C5-C6 48°; C3-C5-C6-C7 74°; C5-C6-C8-S9 -99°                                     2.24
3          C1-N2-C3-O4 63°; N2-C3-O4-H28 76°; N2-C3-C5-C6 84°; C3-C5-C6-C7 -154°; C5-C6-C8-S9 112°; hydrogen bond O4-H···O18 2.18 Å   10.72
4          C1-N2-C3-O4 59°; N2-C3-O4-H28 70°; N2-C3-C5-C6 167°; C3-C5-C6-C7 -76°; C5-C6-C8-S9 87°; hydrogen bond O4-H···O18 1.94 Å    10.74
5          C1-N2-C3-O4 58°; N2-C3-O4-H28 -172°; N2-C3-C5-C6 45°; C3-C5-C6-C7 56°; C5-C6-C8-S9 -109°; hydrogen bond O4-H···O19 1.98 Å  17.94

## CN[C@@H](O)[C@@H]([C@H](C)c1scnc1C(F)(F)F)S(=O)(=O)CC#N

conformer  shape                                                                                                                      relative energy (kJ/mol)
1          C1-N2-C3-O4 66°; N2-C3-O4-H28 -168°; N2-C3-C5-C6 50°; C3-C5-C6-C7 43°; C5-C6-C8-S9 114°; hydrogen bond O4-H···O19 2.02 Å   0.00
2          C1-N2-C3-O4 60°; N2-C3-O4-H28 71°; N2-C3-C5-C6 175°; C3-C5-C6-C7 -22°; C5-C6-C8-S9 -121°; hydrogen bond O4-H···O18 1.94 Å  0.31
3          C1-N2-C3-O4 161°; N2-C3-O4-H28 -37°; N2-C3-C5-C6 173°; C3-C5-C6-C7 -42°; C5-C6-C8-S9 48°; hydrogen bond N2-H···O19 2.02 Å  7.26
4          C1-N2-C3-O4 66°; N2-C3-O4-H28 48°; N2-C3-C5-C6 -43°; C3-C5-C6-C7 71°; C5-C6-C8-S9 93°; hydrogen bond N2-H···O18 2.30 Å     10.77
5          C1-N2-C3-O4 89°; N2-C3-O4-H28 -55°; N2-C3-C5-C6 -179°; C3-C5-C6-C7 75°; C5-C6-C8-S9 93°; hydrogen bond N2-H···O19 2.26 Å   15.45

## CN[C@@H](O)[C@@H](O)O[C@]1(CC/C=N/O)CC[C@H](F)C1

conformer  shape                                                                                                                                                      relative energy (kJ/mol)
1          C1-N2-C3-O4 60°; N2-C3-O4-H24 63°; N2-C3-C5-O6 178°; C3-C5-O6-H26 41°; C3-C5-O7-C8 147°; hydrogen bond O6-H···O4 2.21 Å                                    0.00
2          C1-N2-C3-O4 87°; N2-C3-O4-H24 43°; N2-C3-C5-O6 -167°; C3-C5-O6-H26 37°; C3-C5-O7-C8 160°; hydrogen bond O4-H···O13 2.10 Å; hydrogen bond O6-H···O4 2.04 Å  6.73
3          C1-N2-C3-O4 69°; N2-C3-O4-H24 171°; N2-C3-C5-O6 57°; C3-C5-O6-H26 -36°; C3-C5-O7-C8 -179°; hydrogen bond O6-H···N2 2.21 Å                                  13.56
4          C1-N2-C3-O4 63°; N2-C3-O4-H24 70°; N2-C3-C5-O6 38°; C3-C5-O6-H26 -15°; C3-C5-O7-C8 146°; hydrogen bond O6-H···N2 2.03 Å                                    21.16